**Electron affinities of radicals (calculated, gas phase, 298.15 K, ±2 kJ/mol)**

radical: anion, electron affinity (kJ/mol)
[CH2]C(=O)NCN=CCCN: [CH2-]C(=O)NCN=CCCN, 170
[CH2]C(=O)NCN=CCC(C)C: [CH2-]C(=O)NCN=CCC(C)C, 174
[CH2]C(=O)NCN=CCCO: [CH2-]C(=O)NCN=CCCO, 183
[CH2]C(=O)NCN=CCC(F)(F)F: [CH2-]C(=O)NCN=CCC(F)(F)F, 188
CC(=O)NCN=CCC[O]: CC(=O)NCN=CCC[O-], 221
CC(=O)[N]CN=CCC(C)C: CC(=O)[N-]CN=CCC(C)C, 278
CC(=O)[N]CN=CCCN: CC(=O)[N-]CN=CCCN, 284
CC(=O)[N]CN=CCCO: CC(=O)[N-]CN=CCCO, 291
CC(=O)[N]CN=CCC(F)(F)F: CC(=O)[N-]CN=CCC(F)(F)F, 295